Tautomeric equilibria, computed (isolated molecules, 298.15 K, ±0.4 kcal/mol)

| tautomer A | tautomer B | ΔH (A to B) (kcal/mol) | ΔG (A to B) (kcal/mol) |
| --- | --- | --- | --- |
| O=C=NC[N+](=O)[O-] | O=C=NC=[N+]([O-])O | 8.7 | 9.2 |
| CC(=O)CCN=C=S | CC(O)=CCN=C=S | 11.0 | 11.3 |
| CC(=O)CCN=C=S | C=C(O)CCN=C=S | 10.8 | 11.5 |
| CC(=O)NCN=C=S | C=C(O)NCN=C=S | 22.0 | 23.2 |
| CC(=O)NCN=C=S | CC(O)=NCN=C=S | 11.0 | 12.0 |
| COC(=O)CN=C=S | COC(O)=CN=C=S | 20.2 | 20.9 |